Computed tautomeric equilibria (isolated molecules, 298.15 K, from a machine-learned potential, ±3 kJ/mol)

tautomer A: tautomer B | ΔH (A to B) (kJ/mol) | ΔG (A to B) (kJ/mol) | B at equilibrium (%)
- COC(=O)CC(=CO)CCC(C)(C)C: COC(=O)CC(C=O)CCC(C)(C)C | -21.3 | -24.9 | >99
- COC(O)=CC(C=O)CCC(C)(C)C: COC(=O)CC(C=O)CCC(C)(C)C | -100.0 | -102.2 | >99
- COC(O)=CC(=CO)CCC(C)(C)C: COC(=O)CC(C=O)CCC(C)(C)C | -127.6 | -131.7 | >99
- COC(=O)CC(CC=CO)C(F)(F)F: COC(=O)CC(CCC=O)C(F)(F)F | -30.1 | -32.3 | >99
- COC(O)=CC(CCC=O)C(F)(F)F: COC(=O)CC(CCC=O)C(F)(F)F | -102.8 | -100.0 | >99
- COC(O)=CC(CC=CO)C(F)(F)F: COC(=O)CC(CCC=O)C(F)(F)F | -136.3 | -134.2 | >99
- COC(O)=CC(CCSC)OC(C)=O: COC(=O)CC(CCSC)OC(C)=O | -84.6 | -89.7 | >99
- C=C(O)OC(CCSC)CC(=O)OC: COC(=O)CC(CCSC)OC(C)=O | -107.9 | -114.4 | >99
- C=C(O)OC(C=C(O)OC)CCSC: COC(=O)CC(CCSC)OC(C)=O | -220.0 | -223.8 | >99
- COC(O)=CC(CO)CCC(C)C: COC(=O)CC(CO)CCC(C)C | -111.8 | -108.3 | >99
- COC(O)=CCC(Br)CN: COC(=O)CCC(Br)CN | -108.0 | -107.1 | >99
- COC(=O)CCC(C#N)C=C(N)O: COC(=O)CCC(C#N)CC(N)=O | -94.8 | -94.9 | >99
- COC(O)=CCC(C#N)CC(=N)O: COC(=O)CCC(C#N)CC(N)=O | -151.0 | -155.4 | >99
- COC(O)=CCC(C#N)CC(N)=O: COC(=O)CCC(C#N)CC(N)=O | -98.2 | -99.1 | >99
- COC(O)=CCC(C#N)C=C(N)O: COC(=O)CCC(C#N)CC(N)=O | -202.6 | -200.9 | >99
- COC(O)=CCC(CC(C)(C)C)SC: COC(=O)CCC(CC(C)(C)C)SC | -120.5 | -117.6 | >99
- C=C(O)C(CCC(=O)OC)CC(C)C: COC(=O)CCC(CC(C)C)C(C)=O | -60.4 | -60.3 | >99
- C=C(O)C(CC=C(O)OC)CC(C)C: COC(=O)CCC(CC(C)C)C(C)=O | -155.1 | -158.1 | >99
- COC(=O)CCC(CC(C)C)=C(C)O: COC(=O)CCC(CC(C)C)C(C)=O | -44.4 | -47.3 | >99
- COC(O)=CCC(CC(C)C)C(C)=O: COC(=O)CCC(CC(C)C)C(C)=O | -107.3 | -106.6 | >99
- COC(O)=CCC(CS(C)(=O)=O)N(C)C: COC(=O)CCC(CS(C)(=O)=O)N(C)C | -94.2 | -99.2 | >99
- COC(O)=CCC(F)CBr: COC(=O)CCC(F)CBr | -104.6 | -104.8 | >99
- C=C(O)OCC(CCC(F)(F)F)OC: COC(CCC(F)(F)F)COC(C)=O | -117.3 | -119.5 | >99
- COC(CCC(=N)O)CC1CC1: COC(CCC(N)=O)CC1CC1 | -54.1 | -56.5 | >99
- COC(CC=C(N)O)CC1CC1: COC(CCC(N)=O)CC1CC1 | -82.1 | -87.6 | >99